Conformers of CC[Si](C)(C)[C@@H](OB(O)OC)c1nnn[nH]1, computed (gas phase, atoms numbered as in the SMILES, hydrogens last, ±0.1 kcal/mol)

conformer: shape | energy above the lowest (kcal/mol)
1: C1-C2-Si3-C4 -63°; C2-Si3-C6-O7 50°; Si3-C6-O7-B8 -94°; C6-O7-B8-O9 175°; O7-B8-O9-H29 -1° | 0.00
2: C1-C2-Si3-C4 47°; C2-Si3-C6-O7 35°; Si3-C6-O7-B8 61°; C6-O7-B8-O9 -176°; O7-B8-O9-H29 3° | 3.52
3: C1-C2-Si3-C4 -170°; C2-Si3-C6-O7 64°; Si3-C6-O7-B8 -96°; C6-O7-B8-O9 3°; O7-B8-O9-H29 6° | 4.90